Distorted molecules, computed positions (Å) and forces (eV/Å, ±0.009). Atoms in the order of the SMILES, hydrogens last

## CC(=O)OCOC(=O)OC[Si](C)(C)C

Energy above the relaxed shape: 0.373 eV

atom  x (Å)   y (Å)   z (Å)   Fx (eV/Å)  Fy (eV/Å)  Fz (eV/Å)
C1    -0.950  -3.954  -1.148  -2.309     -4.745     3.174
C2    -1.043  -3.591  0.301   -0.031     -0.147     0.026
O3    -0.495  -4.151  1.209   -0.001     0.024      0.022
O4    -1.859  -2.512  0.465   0.005      0.008      -0.017
C5    -1.966  -2.022  1.783   0.035      0.025      0.010
O6    -0.879  -1.171  2.074   -0.014     0.014      -0.014
C7    -0.995  0.072   1.564   0.048      -0.048     0.035
O8    -1.963  0.508   1.003   -0.042     0.023      -0.025
O9    0.142   0.704   1.804   -0.011     0.000      -0.006
C10   0.234   2.041   1.240   -0.005     0.016      -0.002
Si11  1.054   1.974   -0.468  0.012      -0.005     0.011
C12   0.128   0.761   -1.538  -0.001     0.001      0.029
C13   0.991   3.697   -1.181  -0.025     -0.020     -0.023
C14   2.817   1.410   -0.236  -0.002     0.006      0.005
H15   -1.945  -4.160  -1.538  -0.029     -0.087     0.065
H16   -0.596  -3.212  -1.639  2.401      5.006      -3.325
H17   -0.312  -4.822  -1.263  -0.041     -0.071     0.048
H18   -1.900  -2.832  2.499   -0.004     -0.014     0.005
H19   -2.900  -1.476  1.825   -0.016     0.002      -0.002
H20   -0.762  2.483   1.208   0.010      -0.004     0.000
H21   0.838   2.601   1.952   0.002      -0.001     -0.002
H22   -0.919  1.040   -1.643  -0.004     -0.003     -0.004
H23   0.576   0.713   -2.531  0.008      -0.002     -0.023
H24   0.161   -0.243  -1.110  -0.001     0.006      -0.003
H25   -0.039  4.029   -1.321  0.010      -0.002     0.000
H26   1.486   3.730   -2.153  -0.004     0.003      0.007
H27   1.490   4.415   -0.530  0.015      0.019      0.012
H28   3.324   1.299   -1.195  0.001      0.000      -0.007
H29   2.846   0.446   0.273   0.001      -0.002     0.003
H30   3.387   2.122   0.363   -0.006     -0.002     -0.002

## C#CCCOCOCCC(=O)O

Energy above the relaxed shape: 7.947 eV

atom  x (Å)   y (Å)   z (Å)   Fx (eV/Å)  Fy (eV/Å)  Fz (eV/Å)
C1    -1.419  4.239   -1.319  7.766      -8.451     4.365
C2    -0.615  3.323   -0.775  -4.913     5.761      -4.051
C3    0.359   2.240   -0.457  -7.786     0.871      4.928
C4    -0.124  1.002   -1.051  4.882      -1.112     -3.007
O5    0.975   -0.004  -0.636  -2.110     11.534     5.444
C6    0.796   -1.091  -1.048  5.218      -12.291    -10.765
O7    -0.247  -1.942  -1.077  -4.156     0.999      1.975
C8    -0.530  -2.521  0.205   12.655     8.709      2.076
C9    -0.823  -1.774  1.434   -0.304     6.228      -2.326
C10   0.159   -0.598  1.988   3.351      -7.819     -1.310
O11   -0.020  0.386   2.542   -1.371     3.652      1.070
O12   1.531   -1.276  2.103   -1.561     3.508      0.337
H13   -2.137  4.888   -1.526  -2.595     2.479      -0.754
H14   1.215   2.514   -0.760  6.511      1.713      -1.847
H15   0.220   2.247   0.711   1.021      -0.548     -1.988
H16   -1.057  0.722   -0.732  -2.112     -1.005     0.486
H17   0.076   1.014   -2.208  -1.101     -0.107     1.990
H18   0.977   -1.111  -2.429  -0.535     0.419      2.618
H19   1.756   -1.755  -0.885  -1.457     1.050      0.622
H20   -0.915  -3.289  0.069   -7.550     -11.934    -2.113
H21   0.595   -2.930  0.377   -1.973     0.375      0.391
H22   -1.703  -1.184  1.207   -0.585     0.543      -0.158
H23   -1.153  -2.186  2.287   -0.466     -2.652     2.810
H24   2.047   -0.490  2.497   -0.833     -1.918     -0.791